# Bond lengths and angles of O=C1OC[C@H](Br)[C@H]1C1CCC1, computed (isolated molecules, atoms numbered as in the SMILES, hydrogens last)

{"bond": "O1=C2", "length_angstrom": 1.194}
{"bond": "C2-O3", "length_angstrom": 1.361}
{"bond": "O3-C4", "length_angstrom": 1.436}
{"bond": "C4-C5", "length_angstrom": 1.517}
{"bond": "C5-Br6", "length_angstrom": 1.931}
{"bond": "C5-C7", "length_angstrom": 1.518}
{"bond": "C7-C8", "length_angstrom": 1.514}
{"bond": "C8-C9", "length_angstrom": 1.545}
{"bond": "C9-C10", "length_angstrom": 1.545}
{"bond": "C10-C11", "length_angstrom": 1.546}
{"bond": "C7-C2", "length_angstrom": 1.526}
{"bond": "C11-C8", "length_angstrom": 1.547}

{"angle": "O1-C2-O3", "value_degrees": 121.8}
{"angle": "O1-C2-C7", "value_degrees": 128.6}
{"angle": "O3-C2-C7", "value_degrees": 109.6}
{"angle": "C2-O3-C4", "value_degrees": 110.2}
{"angle": "O3-C4-C5", "value_degrees": 103.9}
{"angle": "C4-C5-Br6", "value_degrees": 112.2}
{"angle": "C4-C5-C7", "value_degrees": 102.7}
{"angle": "Br6-C5-C7", "value_degrees": 114.2}
{"angle": "C5-C7-C8", "value_degrees": 114.6}
{"angle": "C5-C7-C2", "value_degrees": 100.9}
{"angle": "C8-C7-C2", "value_degrees": 115.4}
{"angle": "C7-C8-C9", "value_degrees": 120.7}
{"angle": "C7-C8-C11", "value_degrees": 119.7}
{"angle": "C9-C8-C11", "value_degrees": 88.5}